One bond to hydrogen stretched or pressed, calculated positions (Å) and forces (kcal/mol/Å, ±0.2). Atoms in the order of the SMILES, hydrogens last

molecule,bond,relaxed length (Å),length (Å),"force on H, away from its neighbour (kcal/mol/Å)",energy above the relaxed shape (kcal/mol)
N#CC[C@H]1[C@@H]2[C@@H](c3cccs3)[C@H]12,C12–H21,1.076,1.001,78.2,2.8
CC(C)N[C@@H](C(=O)O)c1ccc(C#N)cc1,C3–H21,1.090,0.958,147.5,8.5
CO/C=C(/O)Cc1ccc(C#N)cc1,C8–H22,1.082,1.190,-64.3,3.9
C=C(C)/C=C/N(C)CBr,C3–H12,1.092,0.962,144.5,8.3
Cc1ccc(-c2cccc(P(C)(C)=O)c2)cc1,C13–H31,1.088,1.415,-104.6,23.1
C=COCC(=C)c1ccc(C#N)cc1,C6–H20,1.079,0.993,89.9,3.6

## N#CC[C@H]1[C@@H]2[C@@H](c3cccs3)[C@H]12

{"atoms": ["N", "C", "C", "C", "C", "C", "C", "C", "C", "C", "S", "C", "H", "H", "H", "H", "H", "H", "H", "H", "H"],
 "positions": [[0.658, 3.667, -0.642], [0.3, 2.98, -1.5], [-0.148, 2.083, -2.566], [-0.333, 0.655, -2.088], [0.573, 0.118, -1.035], [-0.311, -0.965, -0.504], [-0.091, -1.401, 0.893], [0.293, -0.652, 1.974], [0.404, -1.422, 3.163], [0.101, -2.738, 2.965], [-0.317, -3.045, 1.334], [-0.863, 0.409, -0.718], [-1.085, 2.469, -2.965], [0.587, 2.116, -3.369], [-0.645, -0.014, -2.887], [1.454, 0.546, -0.59], [-0.622, -1.752, -1.188], [0.488, 0.409, 1.918], [0.693, -1.017, 4.12], [0.102, -3.539, 3.684], [-1.197, 1.069, -0.044]],
 "forces": [[-0.8, -1.2, -1.5], [0.8, 1.4, 1.7], [-0.1, -0.4, 0.2], [1.1, -0.7, -0.2], [0.5, -2.5, -3.1], [0.4, 0.6, 0.1], [0.0, -0.1, 0.2], [0.0, -0.4, -0.4], [-0.2, -0.1, 0.3], [0.0, 0.1, -0.7], [0.1, 0.0, 0.2], [27.0, -47.7, -51.2], [-0.1, 0.1, -0.1], [0.2, 0.0, -0.2], [0.0, 0.0, 0.3], [-0.2, 0.4, 0.5], [-0.1, 0.5, 0.3], [0.1, 0.4, 0.0], [0.1, 0.2, 0.2], [0.0, -0.2, 0.3], [-28.6, 49.7, 53.2]]}

## CC(C)N[C@@H](C(=O)O)c1ccc(C#N)cc1

{"atoms": ["C", "C", "C", "N", "C", "C", "O", "O", "C", "C", "C", "C", "C", "N", "C", "C", "H", "H", "H", "H", "H", "H", "H", "H", "H", "H", "H", "H", "H", "H"],
 "positions": [[2.919, 0.878, 1.498], [1.929, 0.196, 0.572], [2.645, -0.695, -0.431], [1.02, -0.6, 1.393], [-0.096, -1.213, 0.701], [-1.056, -1.735, 1.75], [-1.229, -1.231, 2.827], [-1.739, -2.806, 1.315], [-0.882, -0.293, -0.226], [-1.037, -0.611, -1.571], [-1.726, 0.24, -2.426], [-2.269, 1.422, -1.927], [-2.978, 2.309, -2.803], [-3.55, 3.026, -3.511], [-2.125, 1.747, -0.574], [-1.434, 0.89, 0.266], [3.6, 1.508, 0.929], [3.5, 0.134, 2.041], [2.405, 1.508, 2.225], [1.385, 0.972, 0.013], [3.289, -0.185, -0.924], [3.161, -1.501, 0.091], [1.955, -1.134, -1.15], [0.668, -0.063, 2.175], [0.253, -2.063, 0.115], [-2.365, -3.038, 2.013], [-0.614, -1.53, -1.956], [-1.841, -0.002, -3.473], [-2.555, 2.664, -0.197], [-1.323, 1.137, 1.313]],
 "forces": [[0.0, 0.3, -0.5], [-2.0, -2.4, 0.4], [-93.6, -75.0, 72.4], [-0.1, 0.7, 0.5], [0.5, 0.1, -0.3], [0.0, -0.6, -1.2], [-0.2, 0.7, 1.5], [-0.3, -0.4, 0.1], [-0.2, -0.4, 0.3], [0.3, -0.1, -0.2], [0.1, -0.5, -1.0], [-0.2, 0.6, 0.8], [-0.8, 0.9, -0.9], [0.7, -0.9, 0.9], [-0.5, 0.7, -0.2], [0.2, -0.1, -0.6], [0.2, 0.1, 0.1], [0.2, -0.4, 0.3], [0.0, 0.0, -0.1], [0.3, -0.1, 0.3], [99.0, 78.9, -75.7], [-2.0, -0.8, 1.0], [-1.8, -1.5, 1.3], [-0.3, 0.2, 0.2], [0.0, 0.0, 0.1], [0.3, 0.2, -0.3], [-0.1, 0.1, 0.1], [0.0, 0.0, 0.5], [0.2, -0.5, -0.2], [0.0, 0.2, 0.6]]}

## CO/C=C(/O)Cc1ccc(C#N)cc1

{"atoms": ["C", "O", "C", "C", "O", "C", "C", "C", "C", "C", "C", "N", "C", "C", "H", "H", "H", "H", "H", "H", "H", "H", "H", "H", "H"],
 "positions": [[-0.492, 1.047, 3.975], [-0.542, 0.703, 2.6], [-0.041, 1.695, 1.796], [0.8, 1.414, 0.797], [1.23, 2.348, -0.108], [1.325, 0.049, 0.494], [0.594, -0.57, -0.672], [1.142, -0.561, -1.953], [0.448, -1.103, -3.025], [-0.811, -1.666, -2.818], [-1.534, -2.229, -3.921], [-2.119, -2.682, -4.812], [-1.372, -1.679, -1.538], [-0.67, -1.13, -0.476], [-0.968, 0.239, 4.521], [0.54, 1.161, 4.309], [-1.033, 1.978, 4.161], [-0.409, 2.7, 1.982], [0.776, 3.179, 0.05], [1.203, -0.571, 1.378], [2.389, 0.132, 0.265], [2.214, -0.076, -2.129], [0.874, -1.096, -4.018], [-2.348, -2.115, -1.386], [-1.103, -1.126, 0.515]],
 "forces": [[0.4, 0.7, -0.1], [0.0, 0.2, -0.4], [0.0, -0.2, 0.2], [-0.4, -0.6, 0.6], [0.0, 0.6, -0.2], [0.6, 0.4, -0.4], [3.3, 1.5, -0.3], [53.4, 24.0, -8.4], [2.3, 0.6, -0.9], [-0.5, 0.3, 1.0], [0.0, -0.1, -0.3], [0.0, 0.0, 0.1], [0.6, 0.3, 0.1], [-0.2, -0.4, -1.5], [-0.3, -0.3, 0.2], [-0.1, 0.0, 0.0], [0.0, -0.2, 0.0], [0.0, -0.1, 0.0], [0.2, -0.2, 0.0], [-0.1, -0.2, 0.5], [-0.7, -0.1, -0.1], [-58.0, -26.1, 9.7], [-0.1, 0.0, -0.1], [-0.3, -0.2, 0.0], [0.0, 0.1, 0.5]]}

## C=C(C)/C=C/N(C)CBr

{"atoms": ["C", "C", "C", "C", "C", "N", "C", "C", "Br", "H", "H", "H", "H", "H", "H", "H", "H", "H", "H", "H", "H"],
 "positions": [[-0.5, -3.102, -0.491], [-0.481, -1.801, -0.818], [-1.086, -1.317, -2.103], [0.121, -0.828, 0.086], [0.196, 0.486, -0.185], [0.803, 1.451, 0.613], [1.245, 1.058, 1.934], [0.347, 2.759, 0.474], [-1.446, 3.106, 1.37], [-0.95, -3.836, -1.143], [-0.07, -3.453, 0.437], [-0.43, -0.879, -2.653], [-1.503, -2.148, -2.665], [-1.884, -0.598, -1.911], [0.519, -1.216, 1.015], [-0.217, 0.886, -1.102], [1.954, 0.238, 1.853], [1.738, 1.904, 2.405], [0.403, 0.745, 2.559], [0.999, 3.473, 0.96], [0.152, 3.014, -0.56]],
 "forces": [[0.2, 0.5, 0.6], [-1.6, -1.6, 1.9], [-94.1, -61.6, 77.7], [0.0, 0.1, -0.2], [-0.1, -0.7, -0.2], [-0.1, 0.4, -0.5], [-0.6, -0.6, 0.4], [-0.2, 0.0, 0.2], [0.2, 0.0, 0.0], [-0.2, -0.3, -0.2], [0.4, -0.1, 0.2], [99.0, 65.7, -82.3], [-1.7, -0.9, 1.3], [-1.8, -1.4, 1.4], [-0.2, 0.1, -0.3], [0.1, 0.1, 0.1], [0.2, 0.0, -0.1], [0.2, 0.3, 0.2], [0.3, 0.2, -0.1], [-0.1, 0.0, -0.2], [0.0, -0.1, 0.1]]}

## Cc1ccc(-c2cccc(P(C)(C)=O)c2)cc1

{"atoms": ["C", "C", "C", "C", "C", "C", "C", "C", "C", "C", "P", "C", "C", "O", "C", "C", "C", "H", "H", "H", "H", "H", "H", "H", "H", "H", "H", "H", "H", "H", "H", "H", "H", "H"],
 "positions": [[-2.342, 5.262, -1.168], [-1.606, 4.009, -0.784], [-0.791, 3.974, 0.346], [-0.082, 2.828, 0.683], [-0.171, 1.675, -0.101], [0.588, 0.457, 0.252], [1.869, 0.544, 0.799], [2.586, -0.601, 1.13], [2.033, -1.856, 0.915], [0.754, -1.964, 0.364], [-0.047, -3.549, 0.048], [1.13, -4.481, -0.947], [-0.069, -4.392, 1.64], [-1.377, -3.401, -0.575], [0.041, -0.813, 0.04], [-0.996, 1.706, -1.227], [-1.7, 2.855, -1.561], [-2.57, 5.866, -0.293], [-1.74, 5.871, -1.843], [-3.275, 5.028, -1.677], [-0.716, 4.851, 0.976], [0.524, 2.82, 1.579], [2.321, 1.516, 0.946], [3.58, -0.511, 1.546], [2.6, -2.742, 1.174], [2.104, -4.546, -0.462], [1.238, -3.987, -1.91], [0.735, -5.484, -1.105], [-0.459, -5.4, 1.498], [-0.731, -3.849, 2.311], [1.225, -4.461, 2.209], [-0.956, -0.925, -0.366], [-1.076, 0.829, -1.856], [-2.328, 2.856, -2.442]],
 "forces": [[0.4, -0.3, -0.1], [-0.4, 0.0, -0.3], [0.0, 0.5, -0.1], [0.3, -0.2, 0.6], [0.8, 0.1, 0.7], [-0.2, -0.4, 0.0], [0.4, 0.6, 0.1], [0.1, 0.7, 0.0], [0.8, -1.1, 0.0], [-0.7, 0.4, 0.1], [8.7, 1.3, -0.1], [-0.4, -0.5, 0.3], [78.5, -4.8, 33.2], [-0.7, -1.1, 2.0], [0.3, -0.3, -0.1], [-0.5, -0.6, -1.0], [0.2, 0.7, 0.5], [-0.1, 0.1, 0.2], [-0.2, 0.0, 0.0], [-0.1, 0.0, -0.1], [0.0, -0.1, -0.1], [-0.3, 0.0, -0.4], [-0.2, -0.3, 0.0], [-0.3, -0.2, -0.1], [-0.5, 0.7, -0.3], [-0.8, 0.1, -0.3], [-0.1, 0.1, -0.2], [0.3, 0.3, 0.0], [5.7, -1.3, 2.8], [5.1, 0.5, 4.1], [-95.9, 4.7, -41.5], [-0.1, 0.2, -0.1], [0.1, 0.2, 0.2], [-0.1, -0.1, -0.1]]}

## C=COCC(=C)c1ccc(C#N)cc1

{"atoms": ["C", "C", "O", "C", "C", "C", "C", "C", "C", "C", "C", "N", "C", "C", "H", "H", "H", "H", "H", "H", "H", "H", "H", "H", "H"],
 "positions": [[2.532, 2.48, 2.137], [1.958, 1.289, 2.315], [0.817, 0.827, 1.747], [0.182, 1.717, 0.844], [-0.998, 1.022, 0.235], [-2.202, 1.603, 0.276], [-0.765, -0.269, -0.448], [-1.795, -1.207, -0.574], [-1.596, -2.402, -1.246], [-0.347, -2.685, -1.8], [-0.133, -3.922, -2.495], [0.039, -4.919, -3.057], [0.697, -1.77, -1.666], [0.486, -0.579, -0.989], [3.447, 2.69, 2.668], [2.131, 3.247, 1.495], [2.378, 0.542, 2.973], [0.896, 2.019, 0.071], [-0.142, 2.618, 1.37], [-2.992, 1.212, -0.182], [-2.345, 2.539, 0.798], [-2.756, -1.01, -0.122], [-2.398, -3.122, -1.336], [1.665, -1.997, -2.088], [1.309, 0.113, -0.886]],
 "forces": [[0.3, -0.5, 0.4], [-0.4, 0.1, -0.1], [1.1, 0.1, 0.3], [-0.6, 0.0, 0.0], [1.7, 0.9, 1.2], [68.2, 34.5, 40.0], [0.3, 0.6, -0.2], [0.3, -0.7, -0.4], [-0.8, 0.5, 0.4], [0.6, -0.6, -0.3], [-0.4, 2.2, 1.1], [0.3, -1.7, -0.9], [-0.1, 0.3, -0.1], [-0.3, -0.6, 0.0], [-0.4, -0.1, -0.2], [0.0, 0.2, 0.0], [-0.1, 0.0, -0.2], [0.4, 0.2, -0.3], [0.0, -0.2, -0.2], [-71.3, -35.8, -41.4], [1.4, 0.2, 0.4], [-0.5, 0.2, 0.2], [0.3, 0.2, 0.1], [-0.1, 0.0, 0.1], [0.2, 0.2, 0.1]]}